# Computed interaction energies (isolated molecules, molecules kept rigid in the shapes that they have in contact, zero with the same shapes far apart, from a machine-learned potential, ±0.004 eV)

## CSCC(=O)F and aniline, Nc1ccccc1, O···N

distance (Å): energy (eV)
2.71: -0.155
2.91: -0.231
3.11: -0.248
3.31: -0.238
3.51: -0.216
3.81: -0.177
4.11: -0.141
4.61: -0.094
5.11: -0.063
6.11: -0.030
7.11: -0.016
9.11: -0.006

## N=C[N+](=O)[O-] and tetrahydrofuran, C1CCOC1, C···O

2.33: -0.107
2.53: -0.235
2.73: -0.264
2.93: -0.248
3.13: -0.215
3.43: -0.162
3.73: -0.118
4.23: -0.068
4.73: -0.041
5.73: -0.016
6.73: -0.007
8.73: -0.001

## C[C@@H](F)[SiH3] and N-methylacetamide, CNC(C)=O, Si···N

3.84: -0.128
4.04: -0.203
4.24: -0.221
4.44: -0.211
4.64: -0.188
4.94: -0.150
5.24: -0.116
5.74: -0.076
6.24: -0.052
7.24: -0.027
8.24: -0.016
10.24: -0.007